# Calculated reaction energies (gas phase, 298.15 K, ±0.02 eV)

{"reaction": "FN1C=CCC1 + O → OC1CCN(F)C1", "reaction_enthalpy_ev": -0.388, "gibbs_energy_of_reaction_ev": 0.092}
{"reaction": "FN1C=CCC1 + Cl → FN1CCC(Cl)C1", "reaction_enthalpy_ev": -0.611, "gibbs_energy_of_reaction_ev": -0.147}
{"reaction": "FN1C=CCC1 + Cl → FN1CCCC1Cl", "reaction_enthalpy_ev": -0.610, "gibbs_energy_of_reaction_ev": -0.144}
{"reaction": "FN1C=CCC1 + O → OC1CCCN1F", "reaction_enthalpy_ev": -0.573, "gibbs_energy_of_reaction_ev": -0.085}
{"reaction": "FN1C=CCC1 + Br → FN1CCC(Br)C1", "reaction_enthalpy_ev": -0.685, "gibbs_energy_of_reaction_ev": -0.221}
{"reaction": "FN1C=CCC1 + Br → FN1CCCC1Br", "reaction_enthalpy_ev": -0.700, "gibbs_energy_of_reaction_ev": -0.233}
{"reaction": "FN1C=CCC1 + ClCl → FN1C=CC(Cl)C1 + Cl", "reaction_enthalpy_ev": -1.259, "gibbs_energy_of_reaction_ev": -1.245}
{"reaction": "FN1C=CCC1 + ClCl → FN1C=CCC1Cl + Cl", "reaction_enthalpy_ev": -1.245, "gibbs_energy_of_reaction_ev": -1.226}